**Enthalpies of isomers (calculated, gas phase, 298.15 K, ±0.3 kcal/mol)**

**C12H15ClN2O4**

{"isomer": "COC(=O)N1CC[C@@]2(Oc3oncc3Cl)CCC[C@H]12", "enthalpy_above_the_lowest_of_these_kcal_per_mol": 10.3}
{"isomer": "COC(=O)N1CC[C@@]2(Oc3oncc3Cl)CCC[C@@H]12", "enthalpy_above_the_lowest_of_these_kcal_per_mol": 0.0}

**C10H19N3O3**

{"isomer": "CN1[C@@H](CCO)C[C@@H]2OC[C@@H](/C=N/O)[C@]21N", "enthalpy_above_the_lowest_of_these_kcal_per_mol": 13.9}
{"isomer": "CN1[C@@H](CCO)C[C@@H]2OC[C@@H](/C=N\\O)[C@]21N", "enthalpy_above_the_lowest_of_these_kcal_per_mol": 11.7}
{"isomer": "CN1[C@@H](CCO)C[C@@H]2OC[C@H](/C=N/O)[C@@]21N", "enthalpy_above_the_lowest_of_these_kcal_per_mol": 1.1}
{"isomer": "CN1[C@@H](CCO)C[C@@H]2OC[C@@H](/C=N\\O)[C@@]21N", "enthalpy_above_the_lowest_of_these_kcal_per_mol": 0.0}